## Calculated geometry and vibrations (gas phase, Å, at the energy minimum)

### C=C[C@@H]1SCS[C@]2(CNc3nc(/C=N\O)ns3)CCOC[C@@H]12, C13H18N4O2S3

Harmonic vibrations (cm^-1): 24, 29, 47, 53, 65, 96, 107, 118, 160, 171, 189, 205, 221, 236, 262, 267, 279, 291, 313, 326, 349, 366, 379, 384, 414, 437, 465, 494, 519, 531, 541, 556, 604, 625, 640, 645, 682, 702, 704, 751, 769, 775, 794, 817, 831, 853, 882, 884, 916, 927, 946, 960, 978, 983, 1003, 1008, 1030, 1040, 1063, 1090, 1106, 1121, 1125, 1140, 1160, 1176, 1198, 1217, 1231, 1233, 1251, 1283, 1296, 1305, 1318, 1321, 1331, 1343, 1365, 1375, 1387, 1389, 1404, 1424, 1450, 1459, 1479, 1481, 1492, 1514, 1523, 1528, 1559, 1597, 1634, 1684, 2992, 3001, 3024, 3040, 3046, 3068, 3082, 3096, 3113, 3130, 3130, 3139, 3139, 3147, 3211, 3240, 3449, 3566
Zero-point energy: 8.574 eV
Entropy at 298.15 K (vibrations below 60 cm^-1 counted as 60): 622.3 J/(mol K)
Rotational constants (GHz): 0.351, 0.163, 0.151

40
C=C[C@@H]1SCS[C@]2(CNc3nc(/C=N\O)ns3)CCOC[C@@H]12 C13H18N4O2S3
H 3.0930 -2.3773 -0.8898
H -4.4229 -0.5420 0.5597
H -0.9291 -2.0467 -3.2170
C -0.1664 -1.6845 0.9582
H 1.1803 1.2877 -2.0251
C -0.3990 -1.1104 -3.3774
C 0.7770 2.0909 -0.2197
H -2.9675 -1.7106 -1.0167
N -0.5927 3.8448 0.7806
H -1.4006 4.7657 2.0779
H 3.0166 -0.0711 -0.9196
C -2.6250 -0.8177 -0.5032
C 1.9827 0.0045 -0.5771
H 0.4381 2.4128 3.6441
C -3.4247 -0.1853 0.3538
H 2.4026 -1.8578 1.4607
H -1.1743 -1.8666 1.3204
H -0.4020 -0.8959 -4.4444
H 2.4430 -3.6043 1.2002
N 0.7971 2.0111 1.0941
N 1.4261 1.2554 -1.0466
N -0.8265 3.9601 3.7253
S -1.2566 0.2497 -2.5804
C -0.1175 3.1235 3.0504
H 1.6519 -3.3661 -1.0940
O 0.5895 -2.8268 1.2970
H 0.2235 -0.7955 1.4711
S 1.3375 -1.2608 -2.9110
C 0.0203 3.0130 1.6007
H 1.9969 0.0510 0.5086
H -0.5605 -2.3720 -1.0069
C 1.2458 -1.2558 -1.0705
H -3.0993 0.7117 0.8656
C -1.2434 -0.3479 -0.8451
H -1.0271 0.5340 -0.2415
O -1.5533 4.8866 3.0380
C -0.1985 -1.4406 -0.5587
C 2.0463 -2.4810 -0.5941
C 1.9410 -2.6846 0.9085
S -0.2220 3.3985 -0.7763

### O=C(CB(O)O)c1cccnc1, C7H8BNO3

Harmonic vibrations (cm^-1): 16, 54, 91, 120, 155, 238, 295, 363, 366, 400, 438, 465, 493, 581, 624, 626, 698, 717, 796, 800, 822, 829, 894, 957, 997, 1014, 1019, 1034, 1043, 1062, 1122, 1127, 1164, 1204, 1231, 1274, 1334, 1366, 1406, 1421, 1451, 1462, 1516, 1617, 1637, 1716, 3026, 3085, 3179, 3187, 3204, 3217, 3674, 3856
Zero-point energy: 4.122 eV
Entropy at 298.15 K (vibrations below 60 cm^-1 counted as 60): 430.8 J/(mol K)
Rotational constants (GHz): 2.616, 0.452, 0.388

20
O=C(CB(O)O)c1cccnc1 C7H8BNO3
C 1.2583 -0.6514 -1.0762
C 2.5231 1.7497 -1.1695
C -1.2161 -1.0429 0.5511
O -3.4106 -2.1224 1.1106
O -0.7094 1.1471 1.3612
H 3.0602 2.6834 -1.2452
C 0.7647 0.3900 -0.2918
H 3.7889 0.7150 -2.5695
C 2.9320 0.6446 -1.9122
O -3.0238 -0.0298 2.1105
H 1.0590 2.4374 0.2623
C -0.4200 0.2347 0.6008
H 0.7850 -1.6239 -1.0616
H -2.3442 0.6606 2.1279
C 1.4229 1.6191 -0.3421
H -0.5954 -1.8322 0.9910
H -4.2284 -2.0488 1.6073
H -1.3562 -1.3536 -0.4856
N 2.3234 -0.5416 -1.8740
B -2.6135 -1.0351 1.3051

### NC[C@@H](C[N+](=O)[O-])c1ccc(N)cc1, C9H13N3O2

Harmonic vibrations (cm^-1): 27, 35, 44, 90, 100, 153, 174, 207, 249, 270, 280, 329, 384, 410, 417, 466, 484, 542, 557, 631, 637, 655, 737, 746, 770, 828, 835, 844, 855, 920, 950, 961, 970, 994, 1021, 1035, 1092, 1095, 1134, 1146, 1181, 1202, 1215, 1241, 1308, 1310, 1318, 1335, 1358, 1367, 1390, 1418, 1425, 1476, 1486, 1516, 1561, 1609, 1634, 1658, 1662, 1676, 3010, 3053, 3076, 3100, 3164, 3170, 3170, 3182, 3187, 3507, 3567, 3594, 3669
Zero-point energy: 6.067 eV
Entropy at 298.15 K (vibrations below 60 cm^-1 counted as 60): 488.7 J/(mol K)
Rotational constants (GHz): 0.990, 0.447, 0.367

27
NC[C@@H](C[N+](=O)[O-])c1ccc(N)cc1 C9H13N3O2
C 0.8031 -2.7034 -0.9531
H -0.7824 2.6766 3.4602
H -0.8447 0.3561 2.5211
O 0.6352 2.2615 -2.4366
H 0.7247 -4.3527 -2.1299
H 1.0570 2.2628 -0.1128
H 2.2495 -3.9712 -1.5958
C -0.1517 -0.2346 0.0206
O -1.4803 2.0736 -2.0027
C 1.1880 -0.5980 0.1684
N -0.3104 2.1910 -1.6680
C -1.0000 -1.1294 -0.6268
H 1.8834 0.0745 0.6552
C -0.6683 1.0901 0.5237
H -0.4361 3.2056 0.1450
C -0.5367 -2.3476 -1.1057
C 1.6616 -1.8118 -0.3062
H 2.7044 -2.0721 -0.1782
H -1.7419 1.1349 0.3271
H -1.2166 -3.0256 -1.6055
H -2.0392 -0.8636 -0.7713
H -2.0571 2.4308 2.4885
H 0.6175 1.2877 2.2409
N -1.0476 2.4990 2.5016
C -0.4525 1.2513 2.0289
N 1.2659 -3.9481 -1.3842
C -0.0248 2.2623 -0.2046

### CN(C)[C@@H]1CCCCOC1, C8H17NO

Harmonic vibrations (cm^-1): 63, 93, 149, 205, 241, 252, 258, 279, 308, 320, 372, 435, 446, 490, 544, 577, 787, 820, 855, 881, 910, 939, 982, 1021, 1039, 1071, 1083, 1099, 1117, 1129, 1149, 1187, 1188, 1211, 1241, 1254, 1282, 1306, 1318, 1326, 1356, 1364, 1372, 1396, 1400, 1415, 1421, 1445, 1472, 1489, 1490, 1493, 1498, 1504, 1512, 1514, 1521, 1527, 2951, 2957, 2995, 3010, 3022, 3033, 3034, 3037, 3067, 3069, 3073, 3076, 3082, 3093, 3097, 3117, 3124
Zero-point energy: 6.773 eV
Entropy at 298.15 K (vibrations below 60 cm^-1 counted as 60): 415.5 J/(mol K)
Rotational constants (GHz): 2.435, 0.851, 0.761

27
CN(C)[C@@H]1CCCCOC1 C8H17NO
H -1.8066 -0.2412 0.8928
H 1.5403 1.2527 3.0182
H -0.1374 -1.6887 -0.1299
H -1.4072 0.7234 -3.2233
N -0.8571 -0.5572 -1.6847
C -2.1209 -1.2670 -1.6627
H -2.5172 -1.3221 -2.6763
C 1.3253 -0.2748 -0.6145
H 1.4796 0.8049 -0.7119
H 3.2100 0.8279 1.0861
H -1.9645 -2.2823 -1.3013
C 2.4458 0.1342 1.4552
H 0.1690 -0.9159 2.3526
O 2.1065 -0.7948 0.4450
H -2.8835 -0.7867 -1.0321
H 1.6611 -0.7503 -1.5355
C -0.7993 0.1504 0.7369
C -0.1452 -0.6305 -0.4058
C -1.0439 0.7880 -2.1982
H 1.0936 1.8244 1.4304
H -0.9133 1.1973 0.4410
C -0.0387 0.1169 2.0630
C 1.2619 0.9183 2.0171
H -0.0981 1.3260 -2.2133
H 2.8957 -0.4711 2.2408
H -0.6853 0.5381 2.8341
H -1.7704 1.3804 -1.6238

### OCCOCc1ccncc1, C8H11NO2

Harmonic vibrations (cm^-1): 26, 38, 69, 128, 201, 227, 282, 342, 383, 394, 431, 484, 548, 632, 677, 745, 804, 839, 854, 893, 918, 981, 1007, 1008, 1016, 1057, 1088, 1102, 1106, 1137, 1162, 1232, 1235, 1248, 1258, 1274, 1307, 1357, 1387, 1398, 1417, 1445, 1448, 1494, 1507, 1513, 1531, 1614, 1649, 3002, 3009, 3022, 3054, 3088, 3112, 3171, 3174, 3189, 3202, 3827
Zero-point energy: 5.005 eV
Entropy at 298.15 K (vibrations below 60 cm^-1 counted as 60): 424.0 J/(mol K)
Rotational constants (GHz): 3.030, 0.504, 0.475

22
OCCOCc1ccncc1 C8H11NO2
N -2.7650 1.8690 1.3659
C -1.6949 -0.0670 0.4207
H -0.5085 2.7708 -0.9639
H 3.0773 -1.8414 1.2390
C 2.3360 -2.0187 0.4623
H 1.1270 -0.3255 1.0112
H 2.3873 -2.5849 -1.3721
H 0.7777 0.8562 -1.7164
H -0.5000 -0.2257 -2.2863
C -2.5894 0.5460 1.2877
C -2.0196 2.6207 0.5547
O 0.6903 -1.0358 -0.8922
C 1.6299 -0.7303 0.1273
H 2.3472 0.0091 -0.2444
H -1.5921 -1.1430 0.4040
C 0.0420 0.1080 -1.4016
C -0.9229 0.7270 -0.4218
C -1.0913 2.1034 -0.3428
O 3.0263 -2.5367 -0.6565
H -3.1979 -0.0516 1.9541
H -2.1650 3.6906 0.6308
H 1.6056 -2.7403 0.8401

### CNc1ccc([Si](C)(C)C/C=N/O)o1, C9H16N2O2Si

Harmonic vibrations (cm^-1): 16, 29, 60, 60, 78, 98, 136, 138, 158, 169, 178, 191, 199, 215, 244, 285, 318, 321, 373, 375, 407, 482, 555, 568, 631, 649, 690, 701, 711, 725, 728, 750, 773, 817, 851, 858, 863, 938, 950, 961, 982, 1024, 1062, 1100, 1152, 1159, 1177, 1182, 1199, 1228, 1284, 1285, 1289, 1294, 1364, 1423, 1452, 1459, 1462, 1462, 1467, 1472, 1495, 1506, 1530, 1570, 1656, 1696, 3008, 3029, 3032, 3032, 3093, 3094, 3113, 3113, 3115, 3117, 3120, 3146, 3246, 3274, 3598, 3850
Zero-point energy: 6.612 eV
Entropy at 298.15 K (vibrations below 60 cm^-1 counted as 60): 563.6 J/(mol K)
Rotational constants (GHz): 0.794, 0.341, 0.285

30
CNc1ccc([Si](C)(C)C/C=N/O)o1 C9H16N2O2Si
Si 0.5816 -1.4638 -0.7275
H 2.2679 -1.2704 -2.5216
H -1.0306 -1.0319 2.0089
H 0.9851 -3.1654 1.0213
H -0.7604 4.5526 1.2971
O 0.8430 1.2114 0.0515
H -1.5854 3.1678 -0.9452
H 0.7976 5.4072 1.2671
C -0.9098 2.3575 -0.7417
C 2.2768 -1.6132 -1.4866
H -1.6795 -2.3330 -1.2118
H 2.6254 -2.6470 -1.4735
H -1.8110 0.5596 -1.7454
H -0.0625 5.0943 -0.2369
C -1.0195 0.9909 -1.1557
C -0.6407 -2.0117 1.7391
H 1.4279 3.1584 1.3997
H 1.4224 -1.5435 1.5752
C -0.7052 -2.3938 -1.6972
N -1.3305 -3.0560 1.9798
C 0.1743 4.6876 0.7447
H -0.7979 -1.9973 -2.7089
H -2.9577 -3.5606 2.7416
C 0.0503 0.3093 -0.6620
H -0.4377 -3.4486 -1.7715
C 0.2442 2.4178 -0.0191
O -2.5497 -2.7048 2.5964
N 0.9177 3.4534 0.5828
H 2.9988 -1.0052 -0.9400
C 0.6649 -2.1219 1.0393